Calculated conformers (isolated molecules, atoms numbered as in the SMILES, hydrogens last, ±0.1 kcal/mol)

OC(O)(F)Cc1ccccc1

{"conformer": "1", "shape": "H12-O1-C2-O3 -179°; O1-C2-O3-H13 45°; O1-C2-C5-C6 -55°; C2-C5-C6-C7 -86°", "delta_e_kcal_per_mol": 0.00}
{"conformer": "2", "shape": "H12-O1-C2-O3 74°; O1-C2-O3-H13 44°; O1-C2-C5-C6 54°; C2-C5-C6-C7 82°", "delta_e_kcal_per_mol": 1.12}
{"conformer": "3", "shape": "H12-O1-C2-O3 -68°; O1-C2-O3-H13 63°; O1-C2-C5-C6 63°; C2-C5-C6-C7 90°", "delta_e_kcal_per_mol": 3.68}
{"conformer": "4", "shape": "H12-O1-C2-O3 -71°; O1-C2-O3-H13 68°; O1-C2-C5-C6 63°; C2-C5-C6-C7 0°", "delta_e_kcal_per_mol": 5.78}

OC(O)(S)CBr

{"conformer": "1", "shape": "H7-O1-C2-O3 -54°; O1-C2-O3-H8 -72°; O1-C2-S4-H9 48°; O1-C2-C5-Br6 67°", "delta_e_kcal_per_mol": 0.00}
{"conformer": "2", "shape": "H7-O1-C2-O3 52°; O1-C2-O3-H8 72°; O1-C2-S4-H9 160°; O1-C2-C5-Br6 -69°", "delta_e_kcal_per_mol": 0.21}
{"conformer": "3", "shape": "H7-O1-C2-O3 -75°; O1-C2-O3-H8 -39°; O1-C2-S4-H9 67°; O1-C2-C5-Br6 -63°", "delta_e_kcal_per_mol": 2.08}
{"conformer": "4", "shape": "H7-O1-C2-O3 99°; O1-C2-O3-H8 -44°; O1-C2-S4-H9 -61°; O1-C2-C5-Br6 64°", "delta_e_kcal_per_mol": 2.43}
{"conformer": "5", "shape": "H7-O1-C2-O3 70°; O1-C2-O3-H8 -71°; O1-C2-S4-H9 -64°; O1-C2-C5-Br6 63°", "delta_e_kcal_per_mol": 3.98}

11
OC(O)(S)CBr conformer 1, 0.00 kcal/mol
O 1.429 0.321 0.189
C 0.218 -0.157 -0.293
O -0.014 0.210 -1.615
S 0.181 -1.989 -0.367
C -0.869 0.323 0.650
Br -1.059 2.259 0.564
H 2.110 0.029 -0.425
H -0.207 1.157 -1.613
H 0.660 -2.139 0.872
H -0.623 0.078 1.677
H -1.826 -0.093 0.363

11
OC(O)(S)CBr conformer 2, 0.21 kcal/mol
O -0.122 -0.589 1.506
C 0.238 -0.222 0.214
O 0.168 -1.281 -0.683
S 1.982 0.341 0.250
C -0.640 0.950 -0.184
Br -2.493 0.392 -0.405
H 0.404 -1.361 1.737
H -0.772 -1.465 -0.821
H 2.188 0.172 -1.061
H -0.628 1.713 0.585
H -0.326 1.350 -1.140

11
OC(O)(S)CBr conformer 3, 2.08 kcal/mol
O 0.359 -1.428 -0.061
C -0.339 -0.231 0.033
O -1.515 -0.265 -0.739
S -0.971 0.099 1.708
C 0.556 0.865 -0.523
Br 2.193 1.118 0.473
H -0.113 -2.081 0.465
H -1.290 -0.728 -1.553
H 0.245 0.248 2.246
H 0.024 1.808 -0.516
H 0.853 0.595 -1.533

11
OC(O)(S)CBr conformer 4, 2.43 kcal/mol
O -1.451 0.050 0.217
C -0.154 -0.294 -0.155
O -0.134 -1.006 -1.359
S 0.635 -1.371 1.100
C 0.621 0.973 -0.468
Br 0.852 2.119 1.066
H -1.757 -0.590 0.865
H -0.837 -1.661 -1.324
H 0.561 -0.485 2.102
H 1.606 0.724 -0.841
H 0.058 1.541 -1.203

OC(O)(S)CC(F)(F)F

{"conformer": "1", "shape": "H10-O1-C2-O3 -57°; O1-C2-O3-H11 -66°; O1-C2-S4-H12 52°; O1-C2-C5-C6 55°; C2-C5-C6-F7 48°", "delta_e_kcal_per_mol": 0.00}
{"conformer": "2", "shape": "H10-O1-C2-O3 -67°; O1-C2-O3-H11 -56°; O1-C2-S4-H12 -33°; O1-C2-C5-C6 -68°; C2-C5-C6-F7 -73°", "delta_e_kcal_per_mol": 0.48}
{"conformer": "3", "shape": "H10-O1-C2-O3 69°; O1-C2-O3-H11 46°; O1-C2-S4-H12 -62°; O1-C2-C5-C6 54°; C2-C5-C6-F7 56°", "delta_e_kcal_per_mol": 1.75}
{"conformer": "4", "shape": "H10-O1-C2-O3 73°; O1-C2-O3-H11 63°; O1-C2-S4-H12 -170°; O1-C2-C5-C6 -38°; C2-C5-C6-F7 -173°", "delta_e_kcal_per_mol": 1.89}
{"conformer": "5", "shape": "H10-O1-C2-O3 -62°; O1-C2-O3-H11 76°; O1-C2-S4-H12 -169°; O1-C2-C5-C6 65°; C2-C5-C6-F7 -60°", "delta_e_kcal_per_mol": 2.47}

14
OC(O)(S)CC(F)(F)F conformer 1, 0.00 kcal/mol
O -0.573 1.479 -0.398
C -0.246 0.595 0.624
O 0.926 0.965 1.287
S -1.470 0.628 1.985
C -0.170 -0.801 0.009
C 0.772 -0.941 -1.165
F 1.980 -0.390 -0.917
F 0.312 -0.383 -2.279
F 0.988 -2.234 -1.427
H -0.652 2.352 -0.000
H 1.656 0.875 0.667
H -2.521 0.453 1.176
H 0.153 -1.495 0.779
H -1.155 -1.103 -0.341

14
OC(O)(S)CC(F)(F)F conformer 2, 0.48 kcal/mol
O -0.805 1.521 0.044
C 0.380 0.784 0.057
O 0.893 0.626 1.340
S 1.583 1.753 -0.929
C 0.220 -0.614 -0.538
C -0.640 -1.569 0.258
F -0.053 -2.006 1.366
F -0.940 -2.641 -0.483
F -1.815 -1.013 0.626
H -1.479 0.998 0.492
H 1.007 1.508 1.709
H 0.673 2.247 -1.774
H -0.222 -0.516 -1.526
H 1.199 -1.077 -0.641

14
OC(O)(S)CC(F)(F)F conformer 3, 1.75 kcal/mol
O -0.345 1.551 -0.489
C -0.107 0.718 0.597
O -0.928 1.050 1.689
S 1.553 0.957 1.320
C -0.429 -0.710 0.160
C 0.237 -1.250 -1.083
F 1.575 -1.192 -1.034
F -0.144 -0.626 -2.194
F -0.088 -2.543 -1.225
H -0.026 2.428 -0.251
H -1.817 1.168 1.340
H 2.216 0.592 0.221
H -0.196 -1.381 0.982
H -1.501 -0.762 -0.033

14
OC(O)(S)CC(F)(F)F conformer 4, 1.89 kcal/mol
O 1.389 -0.708 -0.786
C 0.576 0.398 -0.538
O 1.318 1.534 -0.215
S -0.287 0.603 -2.138
C -0.360 0.220 0.658
C -0.970 -1.148 0.833
F -1.880 -1.109 1.816
F -0.048 -2.054 1.200
F -1.576 -1.614 -0.253
H 1.751 -1.021 0.048
H 1.860 1.742 -0.984
H -0.814 1.786 -1.806
H 0.209 0.425 1.565
H -1.167 0.946 0.599

OC(O)(S)COC(F)(F)F

{"conformer": "1", "shape": "H11-O1-C2-O3 -55°; O1-C2-O3-H12 -71°; O1-C2-S4-H13 45°; O1-C2-C5-O6 68°; C2-C5-O6-C7 -176°", "delta_e_kcal_per_mol": 0.00}
{"conformer": "2", "shape": "H11-O1-C2-O3 70°; O1-C2-O3-H12 54°; O1-C2-S4-H13 37°; O1-C2-C5-O6 53°; C2-C5-O6-C7 174°", "delta_e_kcal_per_mol": 0.07}
{"conformer": "3", "shape": "H11-O1-C2-O3 167°; O1-C2-O3-H12 68°; O1-C2-S4-H13 178°; O1-C2-C5-O6 -54°; C2-C5-O6-C7 176°", "delta_e_kcal_per_mol": 0.97}
{"conformer": "4", "shape": "H11-O1-C2-O3 32°; O1-C2-O3-H12 79°; O1-C2-S4-H13 173°; O1-C2-C5-O6 -174°; C2-C5-O6-C7 -178°", "delta_e_kcal_per_mol": 1.06}
{"conformer": "5", "shape": "H11-O1-C2-O3 -50°; O1-C2-O3-H12 -75°; O1-C2-S4-H13 44°; O1-C2-C5-O6 73°; C2-C5-O6-C7 -87°; hydrogen bond O3-H···O6 2.27 Å", "delta_e_kcal_per_mol": 1.68}

15
OC(O)(S)COC(F)(F)F conformer 1, 0.00 kcal/mol
O -1.951 0.139 -0.311
C -0.836 -0.472 -0.871
O -0.794 -1.841 -0.616
S -0.832 -0.375 -2.695
C 0.382 0.236 -0.307
O 0.423 -0.109 1.087
C 1.385 0.493 1.798
F 1.239 1.819 1.828
F 1.332 0.037 3.035
F 2.606 0.252 1.310
H -2.725 -0.332 -0.637
H -0.597 -1.944 0.322
H -1.188 0.914 -2.716
H 0.279 1.312 -0.426
H 1.278 -0.129 -0.801

15
OC(O)(S)COC(F)(F)F conformer 2, 0.07 kcal/mol
O 1.480 -1.314 -0.312
C 0.612 -0.491 -1.025
O 1.242 0.646 -1.519
S -0.031 -1.454 -2.435
C -0.542 -0.014 -0.163
O 0.052 0.560 1.013
C -0.804 1.163 1.848
F -1.416 2.206 1.283
F -1.766 0.337 2.274
F -0.127 1.591 2.897
H 1.688 -0.853 0.510
H 2.009 0.352 -2.021
H -0.112 -2.608 -1.765
H -1.167 -0.857 0.118
H -1.118 0.735 -0.702

15
OC(O)(S)COC(F)(F)F conformer 3, 0.97 kcal/mol
O -0.334 -1.605 -1.304
C -0.569 -0.235 -1.176
O -0.261 0.390 -2.365
S -2.345 -0.054 -0.740
C 0.363 0.393 -0.154
O 0.218 -0.364 1.050
C 1.039 -0.007 2.049
F 0.881 1.271 2.400
F 0.772 -0.767 3.093
F 2.327 -0.163 1.730
H -0.346 -1.993 -0.423
H -0.911 0.114 -3.019
H -2.318 1.280 -0.626
H 0.103 1.435 0.016
H 1.381 0.307 -0.531

15
OC(O)(S)COC(F)(F)F conformer 4, 1.06 kcal/mol
O 1.763 1.612 0.705
C 0.674 1.148 -0.048
O -0.440 1.964 0.109
S 1.307 1.131 -1.754
C 0.291 -0.230 0.462
O -0.717 -0.763 -0.398
C -1.183 -1.967 -0.041
F -2.088 -2.339 -0.926
F -0.222 -2.896 -0.002
F -1.753 -1.955 1.168
H 1.392 2.022 1.493
H -0.315 2.740 -0.446
H 0.225 0.524 -2.254
H -0.104 -0.124 1.473
H 1.171 -0.868 0.458

OC(O)(S)Cc1cccs1

{"conformer": "1", "shape": "H11-O1-C2-O3 -72°; O1-C2-O3-H12 -56°; O1-C2-S4-H13 172°; O1-C2-C5-C6 -58°; C2-C5-C6-C7 -81°", "delta_e_kcal_per_mol": 0.00}
{"conformer": "2", "shape": "H11-O1-C2-O3 -73°; O1-C2-O3-H12 -53°; O1-C2-S4-H13 -39°; O1-C2-C5-C6 -57°; C2-C5-C6-C7 -81°", "delta_e_kcal_per_mol": 0.30}
{"conformer": "3", "shape": "H11-O1-C2-O3 74°; O1-C2-O3-H12 43°; O1-C2-S4-H13 -68°; O1-C2-C5-C6 68°; C2-C5-C6-C7 115°", "delta_e_kcal_per_mol": 0.31}
{"conformer": "4", "shape": "H11-O1-C2-O3 51°; O1-C2-O3-H12 72°; O1-C2-S4-H13 161°; O1-C2-C5-C6 -70°; C2-C5-C6-C7 72°", "delta_e_kcal_per_mol": 0.32}
{"conformer": "5", "shape": "H11-O1-C2-O3 -64°; O1-C2-O3-H12 -57°; O1-C2-S4-H13 -47°; O1-C2-C5-C6 60°; C2-C5-C6-C7 97°", "delta_e_kcal_per_mol": 1.66}

18
OC(O)(S)Cc1cccs1 conformer 1, 0.00 kcal/mol
O 1.128 1.661 1.051
C 0.291 0.694 1.611
O -1.055 1.038 1.487
S 0.826 0.681 3.362
C 0.459 -0.678 0.955
C 0.196 -0.638 -0.519
C -1.005 -0.662 -1.174
C -0.873 -0.550 -2.584
C 0.430 -0.435 -2.980
S 1.494 -0.471 -1.641
H 1.036 1.601 0.092
H -1.161 1.904 1.894
H -0.171 -0.118 3.758
H -0.233 -1.369 1.435
H 1.472 -1.020 1.158
H -1.947 -0.743 -0.654
H -1.703 -0.555 -3.272
H 0.817 -0.340 -3.980

18
OC(O)(S)Cc1cccs1 conformer 2, 0.30 kcal/mol
O -1.037 1.849 0.512
C -0.634 0.864 1.415
O -1.561 -0.175 1.503
S -0.548 1.665 3.059
C 0.705 0.231 1.030
C 0.683 -0.356 -0.348
C 0.190 -1.568 -0.749
C 0.291 -1.774 -2.151
C 0.854 -0.710 -2.798
S 1.268 0.537 -1.702
H -0.934 1.482 -0.376
H -2.416 0.227 1.688
H -0.037 2.816 2.608
H 0.928 -0.542 1.762
H 1.472 0.998 1.110
H -0.239 -2.276 -0.057
H -0.037 -2.669 -2.657
H 1.053 -0.598 -3.849

18
OC(O)(S)Cc1cccs1 conformer 3, 0.31 kcal/mol
O 2.286 0.603 0.316
C 1.727 -0.070 -0.773
O 2.711 -0.783 -1.478
S 1.079 1.071 -2.039
C 0.674 -1.019 -0.206
C -0.527 -0.363 0.393
C -1.815 -0.456 -0.060
C -2.743 0.274 0.732
C -2.137 0.908 1.778
S -0.447 0.631 1.797
H 2.773 1.358 -0.029
H 3.265 -1.205 -0.815
H 0.088 1.529 -1.265
H 1.189 -1.635 0.537
H 0.351 -1.669 -1.017
H -2.082 -1.032 -0.934
H -3.802 0.326 0.535
H -2.590 1.531 2.530

18
OC(O)(S)Cc1cccs1 conformer 4, 0.32 kcal/mol
O -0.496 1.235 -1.773
C 0.324 0.104 -1.743
O 1.619 0.413 -1.324
S 0.458 -0.520 -3.457
C -0.359 -0.912 -0.826
C -0.332 -0.487 0.611
C -1.035 0.516 1.224
C -0.720 0.652 2.603
C 0.222 -0.248 3.016
S 0.723 -1.259 1.732
H -0.028 1.905 -2.282
H 1.571 0.595 -0.376
H 1.562 -1.242 -3.239
H 0.147 -1.867 -0.949
H -1.384 -1.032 -1.172
H -1.742 1.135 0.694
H -1.171 1.381 3.258
H 0.640 -0.369 4.000

OC(O)(S)Cc1ccncc1

{"conformer": "1", "shape": "H12-O1-C2-O3 -57°; O1-C2-O3-H13 -67°; O1-C2-S4-H14 54°; O1-C2-C5-C6 66°; C2-C5-C6-C7 95°", "delta_e_kcal_per_mol": 0.00}
{"conformer": "2", "shape": "H12-O1-C2-O3 -57°; O1-C2-O3-H13 85°; O1-C2-S4-H14 -175°; O1-C2-C5-C6 -173°; C2-C5-C6-C7 102°", "delta_e_kcal_per_mol": 0.33}
{"conformer": "3", "shape": "H12-O1-C2-O3 -66°; O1-C2-O3-H13 -56°; O1-C2-S4-H14 61°; O1-C2-C5-C6 -66°; C2-C5-C6-C7 -107°", "delta_e_kcal_per_mol": 0.39}
{"conformer": "4", "shape": "H12-O1-C2-O3 68°; O1-C2-O3-H13 54°; O1-C2-S4-H14 38°; O1-C2-C5-C6 55°; C2-C5-C6-C7 -97°", "delta_e_kcal_per_mol": 0.40}
{"conformer": "5", "shape": "H12-O1-C2-O3 48°; O1-C2-O3-H13 66°; O1-C2-S4-H14 -178°; O1-C2-C5-C6 -59°; C2-C5-C6-C7 80°", "delta_e_kcal_per_mol": 2.14}